**Conformers (calculated, gas phase, atoms numbered as in the SMILES, hydrogens last, from a machine-learned potential, ±0.1 kcal/mol)**

**CC(C)C[C@@H]1OCC[C@@H](/C=C/[C@]2(Br)OCC[C@H]2F)O1**

{"conformer": "1", "shape": "C1-C2-C4-C5 -57°; C2-C4-C5-O6 -51°; C8-C9-C10-C11 115°; C10-C11-C12-Br13 118°; C4 on C5 axial; C10 on C9 equatorial", "energy_above_the_lowest_kcal_per_mol": 0.00}
{"conformer": "2", "shape": "C1-C2-C4-C5 -80°; C2-C4-C5-O6 -171°; C8-C9-C10-C11 117°; C10-C11-C12-Br13 117°; C4 on C5 axial; C10 on C9 equatorial", "energy_above_the_lowest_kcal_per_mol": 0.33}
{"conformer": "3", "shape": "C1-C2-C4-C5 179°; C2-C4-C5-O6 176°; C8-C9-C10-C11 -10°; C10-C11-C12-Br13 122°; C4 on C5 axial; C10 on C9 equatorial", "energy_above_the_lowest_kcal_per_mol": 0.63}
{"conformer": "4", "shape": "C1-C2-C4-C5 -179°; C2-C4-C5-O6 174°; C8-C9-C10-C11 112°; C10-C11-C12-Br13 118°", "energy_above_the_lowest_kcal_per_mol": 0.78}
{"conformer": "5", "shape": "C1-C2-C4-C5 61°; C2-C4-C5-O6 179°; C8-C9-C10-C11 118°; C10-C11-C12-Br13 117°", "energy_above_the_lowest_kcal_per_mol": 1.23}

**CC(C)C[C@@H]1OCC[C@@H](/C=C\[C@@]2(Br)OCC[C@@H]2F)O1**

{"conformer": "1", "shape": "C1-C2-C4-C5 -175°; C2-C4-C5-O6 -178°; C8-C9-C10-C11 -111°; C10-C11-C12-Br13 74°; C4 on C5 axial; C10 on C9 equatorial", "energy_above_the_lowest_kcal_per_mol": 0.00}
{"conformer": "2", "shape": "C1-C2-C4-C5 -68°; C2-C4-C5-O6 73°; C8-C9-C10-C11 -89°; C10-C11-C12-Br13 -102°; C4 on C5 equatorial; C10 on C9 axial", "energy_above_the_lowest_kcal_per_mol": 0.50}
{"conformer": "3", "shape": "C1-C2-C4-C5 -67°; C2-C4-C5-O6 76°; C8-C9-C10-C11 -159°; C10-C11-C12-Br13 95°; C4 on C5 equatorial; C10 on C9 axial", "energy_above_the_lowest_kcal_per_mol": 0.73}
{"conformer": "4", "shape": "C1-C2-C4-C5 -159°; C2-C4-C5-O6 -63°; C8-C9-C10-C11 -129°; C10-C11-C12-Br13 78°; C4 on C5 axial; C10 on C9 equatorial", "energy_above_the_lowest_kcal_per_mol": 1.24}
{"conformer": "5", "shape": "C1-C2-C4-C5 79°; C2-C4-C5-O6 -60°; C8-C9-C10-C11 84°; C10-C11-C12-Br13 -158°; C4 on C5 axial; C10 on C9 equatorial", "energy_above_the_lowest_kcal_per_mol": 3.97}

**CC(C)C[C@@H]1OCC[C@@H](/C=C\[C@@]2(Br)OCC[C@H]2F)O1**

{"conformer": "1", "shape": "C1-C2-C4-C5 -60°; C2-C4-C5-O6 -60°; C8-C9-C10-C11 -177°; C10-C11-C12-Br13 62°; C4 on C5 equatorial; C10 on C9 axial", "energy_above_the_lowest_kcal_per_mol": 0.00}
{"conformer": "2", "shape": "C1-C2-C4-C5 -176°; C2-C4-C5-O6 -178°; C8-C9-C10-C11 -151°; C10-C11-C12-Br13 69°; C4 on C5 equatorial; C10 on C9 axial", "energy_above_the_lowest_kcal_per_mol": 0.27}
{"conformer": "3", "shape": "C1-C2-C4-C5 -58°; C2-C4-C5-O6 -55°; C8-C9-C10-C11 -93°; C10-C11-C12-Br13 -89°; C4 on C5 equatorial; C10 on C9 axial", "energy_above_the_lowest_kcal_per_mol": 0.88}
{"conformer": "4", "shape": "C1-C2-C4-C5 -176°; C2-C4-C5-O6 -83°; C8-C9-C10-C11 -77°; C10-C11-C12-Br13 -127°; C4 on C5 equatorial; C10 on C9 axial", "energy_above_the_lowest_kcal_per_mol": 1.80}
{"conformer": "5", "shape": "C1-C2-C4-C5 -62°; C2-C4-C5-O6 78°; C8-C9-C10-C11 -92°; C10-C11-C12-Br13 -91°; C4 on C5 equatorial; C10 on C9 axial", "energy_above_the_lowest_kcal_per_mol": 2.18}

**COC(=O)/C=C(/C)S**

{"conformer": "1", "shape": "C1-O2-C3-O4 0°; O2-C3-C5-C6 179°; C5-C6-S8-H16 0°", "energy_above_the_lowest_kcal_per_mol": 0.00}
{"conformer": "2", "shape": "C1-O2-C3-O4 0°; O2-C3-C5-C6 -180°; C5-C6-S8-H16 180°", "energy_above_the_lowest_kcal_per_mol": 1.57}
{"conformer": "3", "shape": "C1-O2-C3-O4 0°; O2-C3-C5-C6 0°; C5-C6-S8-H16 -180°", "energy_above_the_lowest_kcal_per_mol": 3.48}
{"conformer": "4", "shape": "C1-O2-C3-O4 0°; O2-C3-C5-C6 0°; C5-C6-S8-H16 0°", "energy_above_the_lowest_kcal_per_mol": 3.84}

**COC(=O)/C=C(\C)S**

{"conformer": "1", "shape": "C1-O2-C3-O4 0°; O2-C3-C5-C6 179°; C5-C6-S8-H16 177°", "energy_above_the_lowest_kcal_per_mol": 0.00}
{"conformer": "2", "shape": "C1-O2-C3-O4 0°; O2-C3-C5-C6 180°; C5-C6-S8-H16 0°", "energy_above_the_lowest_kcal_per_mol": 0.10}
{"conformer": "3", "shape": "C1-O2-C3-O4 1°; O2-C3-C5-C6 7°; C5-C6-S8-H16 5°", "energy_above_the_lowest_kcal_per_mol": 2.03}
{"conformer": "4", "shape": "C1-O2-C3-O4 0°; O2-C3-C5-C6 2°; C5-C6-S8-H16 180°", "energy_above_the_lowest_kcal_per_mol": 2.21}

**COC(=O)c1cccc2ccc(S(C)(=O)=O)cc12**

{"conformer": "1", "shape": "C1-O2-C3-O4 1°; O2-C3-C5-C6 25°; C11-C12-S13-C14 98°", "energy_above_the_lowest_kcal_per_mol": 0.00}
{"conformer": "2", "shape": "C1-O2-C3-O4 1°; O2-C3-C5-C6 28°; C11-C12-S13-C14 93°", "energy_above_the_lowest_kcal_per_mol": 0.01}
{"conformer": "3", "shape": "C1-O2-C3-O4 -1°; O2-C3-C5-C6 -15°; C11-C12-S13-C14 89°", "energy_above_the_lowest_kcal_per_mol": 0.53}
{"conformer": "4", "shape": "C1-O2-C3-O4 -1°; O2-C3-C5-C6 154°; C11-C12-S13-C14 -85°", "energy_above_the_lowest_kcal_per_mol": 0.80}